Isomers, computed (gas phase, 298.15 K)

C4H6ClNO (±0.17 kcal/mol):

| isomer | enthalpy above the lowest of these (kcal/mol) |
| --- | --- |
| C/N=C(\Cl)CC=O | 0.0 |
| C/N=C(/Cl)CC=O | 5.0 |

C5H8ClF3O (±0.5 kcal/mol):

| isomer | enthalpy above the lowest of these (kcal/mol) |
| --- | --- |
| C[C@H](Cl)CCOC(F)(F)F | 0.0 |
| CO[C@H](Cl)CCC(F)(F)F | 6.7 |
| COCC[C@H](Cl)C(F)(F)F | 15.1 |